Enthalpies of isomers (calculated, isolated molecules, 298.15 K):

C14H19ClN3OP (±0.013 eV):

isomer: ΔH relative to the lowest isomer listed (eV)
- C[C@H](C#N)[C@]1(COc2cnncc2P(C)C)CC[C@H]1Cl: 0.000
- C[C@H](C#N)[C@@]1(COc2cnncc2P(C)C)CC[C@@H]1Cl: 0.064
- C[C@H](C#N)[C@@]1(COc2cnncc2P(C)C)CC[C@H]1Cl: 0.099
- C[C@H](C#N)[C@]1(COc2cnncc2P(C)C)CC[C@@H]1Cl: 0.123

C11H15ClO3 (±0.03 eV):

- OCC[C@H](O)[C@@H](O)Cc1ccc(Cl)cc1: 0.000
- COCC[C@](O)(OC)c1ccc(Cl)cc1: 0.608
- COC(CO)(Cc1ccc(Cl)cc1)OC: 0.719
- COC(CCO)(OC)c1ccc(Cl)cc1: 0.755
- OCCCOCOCc1ccc(Cl)cc1: 0.881
- COc1ccc(COCOCCCl)cc1: 1.176
- COCC(OC)(OC)c1ccc(Cl)cc1: 1.251

C8H14OS (±0.009 eV):

- C=C[C@H](COC)S/C=C\C: 0.000
- C=C[C@H](COC)S/C=C/C: 0.012

C10H19NO2S (±0.01 eV):

- OCN(O)[C@H]1CCC[C@@H]2CCSC[C@H]21: 0.000
- OCN(O)[C@H]1CCC[C@H]2CCSC[C@H]21: 0.039
- OCN(O)[C@H]1CCC[C@H]2CCSC[C@@H]21: 0.190
- OCN(O)[C@H]1CCC[C@@H]2CCSC[C@@H]21: 0.213

C7H7F3OS (±0.01 eV):

- C=C/C=C(\SC)C(=O)C(F)(F)F: 0.000
- C=C/C=C(/SC)C(=O)C(F)(F)F: 0.130

C12H15NO4 (±0.012 eV):

- COC/C=N/OC(=O)Cc1ccc(OC)cc1: 0.000
- COC/C=N\OC(=O)Cc1ccc(OC)cc1: 0.010